**Conformers (computed, gas phase, atoms numbered as in the SMILES, hydrogens last, ±0.1 kcal/mol)**

**NC(=O)[C@H]1CCC[C@H]1C(F)(F)F**

conformer	shape	energy above the lowest (kcal/mol)
1	H13-N1-C2-O3 -164°; N1-C2-C4-C5 147°; C7-C8-C9-F10 174°	0.00
2	H13-N1-C2-O3 165°; N1-C2-C4-C5 -29°; C7-C8-C9-F10 -177°	2.15
3	H13-N1-C2-O3 10°; N1-C2-C4-C5 -11°; C7-C8-C9-F10 54°	2.63

**NC(=O)[C@H]1CCC[C@@H]1C(F)(F)F**

conformer	shape	energy above the lowest (kcal/mol)
1	H13-N1-C2-O3 -6°; N1-C2-C4-C5 170°; C7-C8-C9-F10 59°	0.00
2	H13-N1-C2-O3 -7°; N1-C2-C4-C5 113°; C7-C8-C9-F10 -175°	0.12
3	H13-N1-C2-O3 -9°; N1-C2-C4-C5 -78°; C7-C8-C9-F10 -55°	3.93

**NC(=O)[C@H]1CCC[C@@H]1C=O**

conformer	shape	energy above the lowest (kcal/mol)
1	H11-N1-C2-O3 -174°; N1-C2-C4-C5 164°; C7-C8-C9-O10 -135°; hydrogen bond N1-H···O10 2.21 Å	0.00
2	H11-N1-C2-O3 -5°; N1-C2-C4-C5 95°; C7-C8-C9-O10 -118°	1.38
3	H11-N1-C2-O3 174°; N1-C2-C4-C5 76°; C7-C8-C9-O10 6°	2.49
4	H11-N1-C2-O3 173°; N1-C2-C4-C5 75°; C7-C8-C9-O10 -4°	2.79

**NC(=O)[C@H]1CCC[C@H]1CO**

conformer	shape	energy above the lowest (kcal/mol)
1	H11-N1-C2-O3 -10°; N1-C2-C4-C5 160°; C7-C8-C9-O10 173°; C8-C9-O10-H23 66°; hydrogen bond N1-H···O10 2.17 Å	0.00
2	H11-N1-C2-O3 -3°; N1-C2-C4-C5 -18°; C7-C8-C9-O10 174°; C8-C9-O10-H23 -75°; hydrogen bond O10-H···O3 2.02 Å	0.16
3	H11-N1-C2-O3 -2°; N1-C2-C4-C5 9°; C7-C8-C9-O10 -157°; C8-C9-O10-H23 -62°; hydrogen bond O10-H···O3 1.85 Å	1.06
4	H11-N1-C2-O3 14°; N1-C2-C4-C5 143°; C7-C8-C9-O10 -175°; C8-C9-O10-H23 -80°	1.31
5	H11-N1-C2-O3 174°; N1-C2-C4-C5 -15°; C7-C8-C9-O10 51°; C8-C9-O10-H23 80°; hydrogen bond O10-H···O3 1.98 Å	1.73

**NC(=O)[C@H]1CCC[C@@H]1CO**

conformer	shape	energy above the lowest (kcal/mol)
1	H11-N1-C2-O3 -168°; N1-C2-C4-C5 173°; C7-C8-C9-O10 177°; C8-C9-O10-H23 176°; hydrogen bond N1-H···O10 2.07 Å	0.00
2	H11-N1-C2-O3 -8°; N1-C2-C4-C5 165°; C7-C8-C9-O10 177°; C8-C9-O10-H23 -80°; hydrogen bond N1-H···O10 2.16 Å	1.06
3	H11-N1-C2-O3 179°; N1-C2-C4-C5 -16°; C7-C8-C9-O10 171°; C8-C9-O10-H23 37°; hydrogen bond O10-H···O3 1.94 Å	1.85
4	H11-N1-C2-O3 -9°; N1-C2-C4-C5 153°; C7-C8-C9-O10 -74°; C8-C9-O10-H23 68°	2.31

**NC(=O)[C@H]1CCC[C@H]1N**

conformer	shape	energy above the lowest (kcal/mol)
1	H10-N1-C2-O3 169°; N1-C2-C4-C5 41°; C7-C8-N9-H20 -61°; hydrogen bond N9-H···O3 2.29 Å	0.00
2	H10-N1-C2-O3 -8°; N1-C2-C4-C5 -156°; C7-C8-N9-H20 -163°; hydrogen bond N1-H···N9 1.96 Å	0.10
3	H10-N1-C2-O3 -5°; N1-C2-C4-C5 -106°; C7-C8-N9-H20 47°; hydrogen bond N1-H···N9 2.00 Å	0.30
4	H10-N1-C2-O3 165°; N1-C2-C4-C5 -171°; C7-C8-N9-H20 179°	2.07